**Bonds broken and formed, calculated (gas phase, 298.15 K, bond dissociation enthalpies in kcal/mol, ±0.5 kcal/mol)**

NCc1cocc1Cc1ccccc1 + S (hydrogen sulfide) → Sc1cocc1Cc1ccccc1 + CN (methylamine)
Broken: C-C in NCc1cocc1Cc1ccccc1 103.8, S-H in S (hydrogen sulfide) 90.9
Formed: C-S in Sc1cocc1Cc1ccccc1 94.8, C-H in CN (methylamine) 92.7
ΔH = 194.7 - 187.5 = 7.2 kcal/mol

NCc1cocc1N + OO (hydrogen peroxide) → NCO + Nc1cocc1O
Broken: C-C in NCc1cocc1N 105.4, O-O in OO (hydrogen peroxide) 50.1
Formed: C-O in NCO 92.4, C-O in Nc1cocc1O 114.2
ΔH = 155.5 - 206.6 = -51.1 kcal/mol

NCc1cocc1[N+](=O)[O-] + [H][H] (hydrogen) → N (ammonia) + Cc1cocc1[N+](=O)[O-]
Broken: N-C in NCc1cocc1[N+](=O)[O-] 75.7, H-H in [H][H] (hydrogen) 104.1
Formed: N-H in N (ammonia) 107.2, C-H in Cc1cocc1[N+](=O)[O-] 91.9
ΔH = 179.8 - 199.1 = -19.3 kcal/mol